## Electron affinities of radicals, calculated (gas phase, 298.15 K, machine-learned potential, ±2 kJ/mol)

radical: anion; electron affinity (kJ/mol)
[O]c1cccc(NCC(F)(F)F)c1: [O-]c1cccc(NCC(F)(F)F)c1; 235
Oc1cccc([N]CC(F)(F)F)c1: Oc1cccc([N-]CC(F)(F)F)c1; 212